Enthalpies of homolysis, calculated (isolated molecules, 298.15 K, ±0.5 kcal/mol)

COc1cscc1Cl:

bond,radicals formed,enthalpy of homolysis (kcal/mol)
C-O,[CH3] + [O]c1cscc1Cl,61.5
C-O,C[O] + Clc1[c]csc1,103.5
C-Cl,COc1[c]csc1 + [Cl],98.3
C-H,[CH2]Oc1cscc1Cl + [H],98.5
C-H,COc1[c]scc1Cl + [H],118.6
C-H,COc1cs[c]c1Cl + [H],119.3

COc1cscc1N:

bond,radicals formed,enthalpy of homolysis (kcal/mol)
C-O,[CH3] + Nc1cscc1[O],56.7
C-O,C[O] + Nc1[c]csc1,103.7
C-N,COc1[c]csc1 + [NH2],106.3
C-H,[CH2]Oc1cscc1N + [H],98.2
C-H,COc1[c]scc1N + [H],118.5
C-H,COc1cs[c]c1N + [H],118.4
N-H,COc1cscc1[NH] + [H],87.4

COc1cscc1N(C)C:

bond,radicals formed,enthalpy of homolysis (kcal/mol)
C-O,[CH3] + CN(C)c1cscc1[O],57.2
C-O,C[O] + CN(C)c1[c]csc1,101.0
C-N,COc1[c]csc1 + C[N]C,97.3
C-N,C[N]c1cscc1OC + [CH3],68.6
C-H,[CH2]Oc1cscc1N(C)C + [H],98.1
C-H,COc1[c]scc1N(C)C + [H],117.8
C-H,COc1cs[c]c1N(C)C + [H],117.5
C-H,[CH2]N(C)c1cscc1OC + [H],92.7